## Calculated tautomeric equilibria (isolated molecules, 298.15 K, ±1.9 kJ/mol)

| tautomer A | tautomer B | ΔH (A to B) (kJ/mol) | ΔG (A to B) (kJ/mol) |
| --- | --- | --- | --- |
| OC1=NCCC(C2CC2)C1 | O=C1CC(C2CC2)CCN1 | -39.5 | -40.8 |
| OC1=CC(C2CC2)CCN1 | O=C1CC(C2CC2)CCN1 | -91.9 | -92.5 |
| O=NCOc1nnsn1 | ON=COc1nnsn1 | -60.7 | -61.9 |